Bond dissociation enthalpies (computed, isolated molecules, 298.15 K, ±1.9 kJ/mol):

COCNC(C)=O:

{"bond": "C-O", "radicals_formed": "C[O] + [CH2]NC(C)=O", "bond_dissociation_enthalpy_kj_per_mol": 345.9}
{"bond": "C-O", "radicals_formed": "[CH3] + CC(=O)NC[O]", "bond_dissociation_enthalpy_kj_per_mol": 353.2}
{"bond": "C-C", "radicals_formed": "COCN[C]=O + [CH3]", "bond_dissociation_enthalpy_kj_per_mol": 368.9}
{"bond": "C-H", "radicals_formed": "CO[CH]NC(C)=O + [H]", "bond_dissociation_enthalpy_kj_per_mol": 396.2}
{"bond": "C-N", "radicals_formed": "[CH2]OC + CC([NH])=O", "bond_dissociation_enthalpy_kj_per_mol": 400.9}
{"bond": "C-N", "radicals_formed": "COC[NH] + C[C]=O", "bond_dissociation_enthalpy_kj_per_mol": 404.7}
{"bond": "C-H", "radicals_formed": "[CH2]OCNC(C)=O + [H]", "bond_dissociation_enthalpy_kj_per_mol": 410.5}
{"bond": "C-H", "radicals_formed": "[CH2]C(=O)NCOC + [H]", "bond_dissociation_enthalpy_kj_per_mol": 411.7}
{"bond": "N-H", "radicals_formed": "COC[N]C(C)=O + [H]", "bond_dissociation_enthalpy_kj_per_mol": 454.4}

COCOC:

{"bond": "C-O", "radicals_formed": "[CH3] + COC[O]", "bond_dissociation_enthalpy_kj_per_mol": 347.7}
{"bond": "C-O", "radicals_formed": "C[O] + [CH2]OC", "bond_dissociation_enthalpy_kj_per_mol": 371.0}
{"bond": "C-H", "radicals_formed": "[CH2]OCOC + [H]", "bond_dissociation_enthalpy_kj_per_mol": 405.6}
{"bond": "C-H", "radicals_formed": "CO[CH]OC + [H]", "bond_dissociation_enthalpy_kj_per_mol": 406.3}

COCOC(C)=O:

{"bond": "C-O", "radicals_formed": "[CH3] + CC(=O)OC[O]", "bond_dissociation_enthalpy_kj_per_mol": 343.9}
{"bond": "C-O", "radicals_formed": "C[O] + [CH2]OC(C)=O", "bond_dissociation_enthalpy_kj_per_mol": 369.6}
{"bond": "C-O", "radicals_formed": "[CH2]OC + CC([O])=O", "bond_dissociation_enthalpy_kj_per_mol": 371.2}
{"bond": "C-C", "radicals_formed": "COCO[C]=O + [CH3]", "bond_dissociation_enthalpy_kj_per_mol": 387.8}
{"bond": "C-O", "radicals_formed": "COC[O] + C[C]=O", "bond_dissociation_enthalpy_kj_per_mol": 402.1}
{"bond": "C-H", "radicals_formed": "[CH2]OCOC(C)=O + [H]", "bond_dissociation_enthalpy_kj_per_mol": 405.9}
{"bond": "C-H", "radicals_formed": "CO[CH]OC(C)=O + [H]", "bond_dissociation_enthalpy_kj_per_mol": 409.0}
{"bond": "C-H", "radicals_formed": "[CH2]C(=O)OCOC + [H]", "bond_dissociation_enthalpy_kj_per_mol": 412.2}

COCOC(F)(F)F:

{"bond": "C-O", "radicals_formed": "[CH3] + [O]COC(F)(F)F", "bond_dissociation_enthalpy_kj_per_mol": 352.1}
{"bond": "C-O", "radicals_formed": "C[O] + [CH2]OC(F)(F)F", "bond_dissociation_enthalpy_kj_per_mol": 379.0}
{"bond": "C-H", "radicals_formed": "[CH2]OCOC(F)(F)F + [H]", "bond_dissociation_enthalpy_kj_per_mol": 411.7}
{"bond": "C-H", "radicals_formed": "CO[CH]OC(F)(F)F + [H]", "bond_dissociation_enthalpy_kj_per_mol": 412.8}
{"bond": "C-O", "radicals_formed": "[CH2]OC + [O]C(F)(F)F", "bond_dissociation_enthalpy_kj_per_mol": 416.7}
{"bond": "C-O", "radicals_formed": "COC[O] + F[C](F)F", "bond_dissociation_enthalpy_kj_per_mol": 427.0}
{"bond": "C-F", "radicals_formed": "COCO[C](F)F + [F]", "bond_dissociation_enthalpy_kj_per_mol": 534.0}

COCOCB(O)O:

{"bond": "C-O", "radicals_formed": "COC[O] + [CH2]B(O)O", "bond_dissociation_enthalpy_kj_per_mol": 337.4}
{"bond": "C-O", "radicals_formed": "[CH3] + [O]COCB(O)O", "bond_dissociation_enthalpy_kj_per_mol": 348.4}
{"bond": "C-O", "radicals_formed": "[CH2]OC + [O]CB(O)O", "bond_dissociation_enthalpy_kj_per_mol": 363.0}
{"bond": "C-O", "radicals_formed": "C[O] + [CH2]OCB(O)O", "bond_dissociation_enthalpy_kj_per_mol": 371.9}
{"bond": "C-H", "radicals_formed": "COCO[CH]B(O)O + [H]", "bond_dissociation_enthalpy_kj_per_mol": 372.1}
{"bond": "C-H", "radicals_formed": "[CH2]OCOCB(O)O + [H]", "bond_dissociation_enthalpy_kj_per_mol": 406.3}
{"bond": "C-H", "radicals_formed": "CO[CH]OCB(O)O + [H]", "bond_dissociation_enthalpy_kj_per_mol": 407.6}
{"bond": "C-B", "radicals_formed": "[CH2]OCOC + O[B]O", "bond_dissociation_enthalpy_kj_per_mol": 422.7}
{"bond": "O-H", "radicals_formed": "COCOCB([O])O + [H]", "bond_dissociation_enthalpy_kj_per_mol": 487.4}
{"bond": "B-O", "radicals_formed": "COCOC[B]O + [OH]", "bond_dissociation_enthalpy_kj_per_mol": 631.1}

COCOCC(=O)O:

{"bond": "C-O", "radicals_formed": "COC[O] + [CH2]C(=O)O", "bond_dissociation_enthalpy_kj_per_mol": 330.4}
{"bond": "C-O", "radicals_formed": "[CH3] + [O]COCC(=O)O", "bond_dissociation_enthalpy_kj_per_mol": 345.3}
{"bond": "C-C", "radicals_formed": "[CH2]OCOC + O=[C]O", "bond_dissociation_enthalpy_kj_per_mol": 367.9}
{"bond": "C-H", "radicals_formed": "COCO[CH]C(=O)O + [H]", "bond_dissociation_enthalpy_kj_per_mol": 376.8}
{"bond": "C-O", "radicals_formed": "[CH2]OC + [O]CC(=O)O", "bond_dissociation_enthalpy_kj_per_mol": 376.9}
{"bond": "C-O", "radicals_formed": "C[O] + [CH2]OCC(=O)O", "bond_dissociation_enthalpy_kj_per_mol": 377.5}
{"bond": "C-H", "radicals_formed": "[CH2]OCOCC(=O)O + [H]", "bond_dissociation_enthalpy_kj_per_mol": 406.8}
{"bond": "C-H", "radicals_formed": "CO[CH]OCC(=O)O + [H]", "bond_dissociation_enthalpy_kj_per_mol": 409.7}
{"bond": "C-O", "radicals_formed": "COCOC[C]=O + [OH]", "bond_dissociation_enthalpy_kj_per_mol": 454.3}
{"bond": "O-H", "radicals_formed": "COCOCC([O])=O + [H]", "bond_dissociation_enthalpy_kj_per_mol": 462.7}